# Acidities, calculated (gas phase, 298.15 K, ±2 kJ/mol)

## CS(=O)(=O)C(C#N)CC1CCC1

ion formed	atom	deprotonation enthalpy (kJ/mol)
CS(=O)(=O)[C-](C#N)CC1CCC1	C	1419
[CH2-]S(=O)(=O)C(C#N)CC1CCC1	C	1480

## Nc1cc(O)n[nH]1

ion formed	atom	deprotonation enthalpy (kJ/mol)
Nc1cc(O)n[n-]1	N	1471
Nc1cc([O-])n[nH]1	O	1493
[NH-]c1cc(O)n[nH]1	N	1500